**Enthalpies of isomers, computed (gas phase, 298.15 K)**

C16H22Si (±0.012 eV):

isomer: relative enthalpy (eV)
- C[Si](C)(C)/C=C/C=C\C=C/Cc1ccccc1: 0.124
- C[Si](C)(C)/C=C/C=C/C=C\Cc1ccccc1: 0.051
- C[Si](C)(C)/C=C/C=C\C=C\Cc1ccccc1: 0.042
- C[Si](C)(C)/C=C/C=C/C=C/Cc1ccccc1: 0.000

C8H10F2N2O2S (±0.03 eV):

- O=S(=O)(Nc1[nH]ccc1C(F)F)C1CC1: 0.882
- CN(c1ccccc1S(N)(=O)=O)C(F)F: 0.000